**Proton affinities (calculated, isolated molecules, 298.15 K, machine-learned potential, ±2 kJ/mol)**

**C=Cc1ccc(F)nc1**

{"ion_formed": "C=Cc1ccc(F)[nH+]c1", "atom": "N", "proton_affinity_kj_per_mol": 893.1}

**C=Cc1ccc(N)nc1**

{"ion_formed": "C=Cc1ccc(N)[nH+]c1", "atom": "N", "proton_affinity_kj_per_mol": 952.2}
{"ion_formed": "C=Cc1ccc([NH3+])nc1", "atom": "N", "proton_affinity_kj_per_mol": 875.3}

**C=Cc1ccc(O)cn1**

{"ion_formed": "C=Cc1ccc(O)c[nH+]1", "atom": "N", "proton_affinity_kj_per_mol": 940.2}
{"ion_formed": "C=Cc1ccc([OH2+])cn1", "atom": "O", "proton_affinity_kj_per_mol": 723.5}